## Bond dissociation enthalpy by substituent, calculated (gas phase, 298.15 K, ±0.02 eV)

{"substituent": "fluoro", "molecule": "CN(C)C1CCN(F)C1", "product": "CN(C)C1[CH]CN(F)C1 + [H]", "bond_dissociation_enthalpy_ev": 4.301}
{"substituent": "cyclopropyl", "molecule": "CN(C)C1CCN(C2CC2)C1", "product": "CN(C)C1[CH]CN(C2CC2)C1 + [H]", "bond_dissociation_enthalpy_ev": 4.292}
{"substituent": "chloro", "molecule": "CN(C)C1CCN(Cl)C1", "product": "CN(C)C1[CH]CN(Cl)C1 + [H]", "bond_dissociation_enthalpy_ev": 4.310}
{"substituent": "acetoxy", "molecule": "CC(=O)ON1CCC(N(C)C)C1", "product": "CC(=O)ON1C[CH]C(N(C)C)C1 + [H]", "bond_dissociation_enthalpy_ev": 4.297}
{"substituent": "methoxy", "molecule": "CON1CCC(N(C)C)C1", "product": "CON1C[CH]C(N(C)C)C1 + [H]", "bond_dissociation_enthalpy_ev": 4.297}
{"substituent": "vinyl", "molecule": "C=CN1CCC(N(C)C)C1", "product": "C=CN1C[CH]C(N(C)C)C1 + [H]", "bond_dissociation_enthalpy_ev": 4.282}
{"substituent": "phenyl", "molecule": "CN(C)C1CCN(c2ccccc2)C1", "product": "CN(C)C1[CH]CN(c2ccccc2)C1 + [H]", "bond_dissociation_enthalpy_ev": 4.285}
{"substituent": "cyano", "molecule": "CN(C)C1CCN(C#N)C1", "product": "CN(C)C1[CH]CN(C#N)C1 + [H]", "bond_dissociation_enthalpy_ev": 4.300}

{"substituent": "bromo", "molecule": "BrCCCc1ccncc1", "product": "[CH2]CBr + [CH2]c1ccncc1", "bond_dissociation_enthalpy_ev": 3.348}
{"substituent": "hydroxymethyl", "molecule": "OCCCCc1ccncc1", "product": "[CH2]CCO + [CH2]c1ccncc1", "bond_dissociation_enthalpy_ev": 3.409}
{"substituent": "H", "molecule": "CCCc1ccncc1", "product": "[CH2]C + [CH2]c1ccncc1", "bond_dissociation_enthalpy_ev": 3.379}
{"substituent": "hydroxy", "molecule": "OCCCc1ccncc1", "product": "[CH2]CO + [CH2]c1ccncc1", "bond_dissociation_enthalpy_ev": 3.437}
{"substituent": "methyl", "molecule": "CCCCc1ccncc1", "product": "[CH2]CC + [CH2]c1ccncc1", "bond_dissociation_enthalpy_ev": 3.396}
{"substituent": "2-hydroxyethyl", "molecule": "OCCCCCc1ccncc1", "product": "[CH2]CCCO + [CH2]c1ccncc1", "bond_dissociation_enthalpy_ev": 3.410}
{"substituent": "cyclobutyl", "molecule": "c1cc(CCCC2CCC2)ccn1", "product": "[CH2]c1ccncc1 + [CH2]CC1CCC1", "bond_dissociation_enthalpy_ev": 3.407}

{"substituent": "vinyl", "molecule": "C=Cc1ccc(CO)cc1", "product": "C=Cc1c[c]c(CO)cc1 + [H]", "bond_dissociation_enthalpy_ev": 4.917}
{"substituent": "H", "molecule": "benzyl alcohol (OCc1ccccc1)", "product": "OCc1[c]cccc1 + [H]", "bond_dissociation_enthalpy_ev": 4.885}
{"substituent": "acetyl", "molecule": "CC(=O)c1ccc(CO)cc1", "product": "CC(=O)c1c[c]c(CO)cc1 + [H]", "bond_dissociation_enthalpy_ev": 4.893}
{"substituent": "cyano", "molecule": "N#Cc1ccc(CO)cc1", "product": "N#Cc1c[c]c(CO)cc1 + [H]", "bond_dissociation_enthalpy_ev": 4.904}
{"substituent": "chloromethyl", "molecule": "OCc1ccc(CCl)cc1", "product": "OCc1[c]cc(CCl)cc1 + [H]", "bond_dissociation_enthalpy_ev": 4.891}
{"substituent": "methyl", "molecule": "Cc1ccc(CO)cc1", "product": "Cc1c[c]c(CO)cc1 + [H]", "bond_dissociation_enthalpy_ev": 4.885}
{"substituent": "methoxy", "molecule": "COc1ccc(CO)cc1", "product": "COc1c[c]c(CO)cc1 + [H]", "bond_dissociation_enthalpy_ev": 4.882}
{"substituent": "cyclobutyl", "molecule": "OCc1ccc(C2CCC2)cc1", "product": "OCc1[c]cc(C2CCC2)cc1 + [H]", "bond_dissociation_enthalpy_ev": 4.880}